Proton affinities (calculated, isolated molecules, 298.15 K, ±1.8 kJ/mol):

**CCC(O)CF**

ion formed	atom	proton affinity (kJ/mol)
CCC([OH2+])CF	O	783

**CCC(O)CN**

ion formed	atom	proton affinity (kJ/mol)
CCC(O)C[NH3+]	N	930

**CCC(O)CO**

ion formed	atom	proton affinity (kJ/mol)
CCC([OH2+])CO	O	820
CCC(O)C[OH2+]	O	817

**CCC(O)CS**

ion formed	atom	proton affinity (kJ/mol)
CCC([OH2+])CS	O	814
CCC(O)C[SH2+]	S	812

**CCC(O)OC(C)=O**

ion formed	atom	proton affinity (kJ/mol)
CCC(O)OC(C)=[OH+]	O	840

**CCCC(O)COC**

ion formed	atom	proton affinity (kJ/mol)
CCCC(O)C[OH+]C	O	846
CCCC([OH2+])COC	O	833